Bond dissociation enthalpies (calculated, gas phase, 298.15 K, ±2 kJ/mol):

COCC=CCc1ccc(Cl)cc1:

| bond | radicals formed | bond dissociation enthalpy (kJ/mol) |
| --- | --- | --- |
| C-O | [CH3] + [O]CC=CCc1ccc(Cl)cc1 | 349.2 |
| C-O | C[O] + [CH2]C=CCc1ccc(Cl)cc1 | 296.0 |
| C-C | [CH2]OC + [CH]=CCc1ccc(Cl)cc1 | 408.6 |
| C-C | [CH]=CCOC + [CH2]c1ccc(Cl)cc1 | 372.5 |
| C-C | [CH2]C=CCOC + Clc1cc[c]cc1 | 373.2 |
| C-Cl | COCC=CCc1cc[c]cc1 + [Cl] | 406.5 |
| C-H | [CH2]OCC=CCc1ccc(Cl)cc1 + [H] | 401.3 |
| C-H | CO[CH]C=CCc1ccc(Cl)cc1 + [H] | 338.7 |
| C-H | COC[C]=CCc1ccc(Cl)cc1 + [H] | 459.8 |
| C-H | COCC=[C]Cc1ccc(Cl)cc1 + [H] | 454.2 |
| C-H | COCC=C[CH]c1ccc(Cl)cc1 + [H] | 341.4 |
| C-H | COCC=CCc1[c]cc(Cl)cc1 + [H] | 472.0 |
| C-H | COCC=CCc1c[c]c(Cl)cc1 + [H] | 477.8 |

C#CCC(=O)c1cccc(C#N)c1:

| bond | radicals formed | bond dissociation enthalpy (kJ/mol) |
| --- | --- | --- |
| C-C | [C]#C + [CH2]C(=O)c1cccc(C#N)c1 | 492.3 |
| C-C | C#C[CH2] + N#Cc1cccc([C]=O)c1 | 302.7 |
| C-C | C#CC[C]=O + N#Cc1c[c]ccc1 | 412.2 |
| C-C | C#CCC(=O)c1c[c]ccc1 + [C]#N | 556.0 |
| C-H | [C]#CCC(=O)c1cccc(C#N)c1 + [H] | 560.6 |
| C-H | C#C[CH]C(=O)c1cccc(C#N)c1 + [H] | 355.9 |
| C-H | C#CCC(=O)c1[c]ccc(C#N)c1 + [H] | 472.4 |
| C-H | C#CCC(=O)c1c[c]cc(C#N)c1 + [H] | 475.0 |
| C-H | C#CCC(=O)c1cc[c]c(C#N)c1 + [H] | 480.0 |
| C-H | C#CCC(=O)c1[c]c(C#N)ccc1 + [H] | 476.3 |

COCC(C)=COc1ccccc1:

| bond | radicals formed | bond dissociation enthalpy (kJ/mol) |
| --- | --- | --- |
| C-O | [CH3] + CC(=COc1ccccc1)C[O] | 352.4 |
| C-O | C[O] + [CH2]C(C)=COc1ccccc1 | 297.0 |
| C-C | [CH2]OC + C[C]=COc1ccccc1 | 414.2 |
| C-C | COC[C]=COc1ccccc1 + [CH3] | 437.6 |
| C-O | [CH]=C(C)COC + [O]c1ccccc1 | 336.8 |
| C-O | COCC(C)=C[O] + [c]1ccccc1 | 314.9 |
| C-H | [CH2]OCC(C)=COc1ccccc1 + [H] | 402.6 |
| C-H | CO[CH]C(C)=COc1ccccc1 + [H] | 345.3 |
| C-H | [CH2]C(=COc1ccccc1)COC + [H] | 368.0 |
| C-H | COCC(C)=[C]Oc1ccccc1 + [H] | 456.0 |
| C-H | COCC(C)=COc1[c]cccc1 + [H] | 473.4 |
| C-H | COCC(C)=COc1c[c]ccc1 + [H] | 470.9 |
| C-H | COCC(C)=COc1cc[c]cc1 + [H] | 475.4 |

Clc1cnoc1:

| bond | radicals formed | bond dissociation enthalpy (kJ/mol) |
| --- | --- | --- |
| C-Cl | [Cl] + [c]1cnoc1 | 419.7 |
| C-H | Clc1[c]noc1 + [H] | 496.1 |
| C-H | Clc1[c]onc1 + [H] | 503.9 |